Reaction enthalpies from bond strengths, calculated (isolated molecules, 298.15 K, bond dissociation enthalpies in kJ/mol, ±2 kJ/mol)

COc1cnccc1OC(F)(F)F + Cl -> COc1cnccc1Cl + OC(F)(F)F; broken C-O in COc1cnccc1OC(F)(F)F 447.9, Cl-H in Cl 431.1; formed C-Cl in COc1cnccc1Cl 395.5, O-H in OC(F)(F)F 500.1; ΔH 879.0 - 895.6 = -16.6 kJ/mol